# Computed conformers of CC#C[C@H]1C[C@@H]2CCC[C@H]1C2 (isolated molecules, atoms numbered as in the SMILES, hydrogens last, from a machine-learned potential, ±0.1 kcal/mol)

conformer	shape	energy above the lowest (kcal/mol)
1	C5 on C6 axial; C4 on C10 axial	0.00
2	differs in other angles	5.94